Calculated proton affinities (gas phase, 298.15 K, ±0.02 eV)

C=CCC#CCSC

{"ion_formed": "C=CCC#CC[SH+]C", "atom": "S", "proton_affinity_ev": 8.722}

CC(=O)CC#CCBr

{"ion_formed": "CC(=[OH+])CC#CCBr", "atom": "O", "proton_affinity_ev": 8.692}